Proton affinities (calculated, isolated molecules, 298.15 K, ±0.5 kcal/mol)

CC(=O)C(=O)C[Si](C)(C)C

| ion formed | atom | proton affinity (kcal/mol) |
| --- | --- | --- |
| CC(=O)C(=[OH+])C[Si](C)(C)C | O | 204.8 |
| CC(=[OH+])C(=O)C[Si](C)(C)C | O | 197.3 |

O=C(Nc1cc(C(F)F)co1)NC1CSCC2CCCC21

| ion formed | atom | proton affinity (kcal/mol) |
| --- | --- | --- |
| [OH+]=C(Nc1cc(C(F)F)co1)NC1CSCC2CCCC21 | O | 216.7 |
| O=C(Nc1cc(C(F)F)co1)NC1C[SH+]CC2CCCC21 | S | 206.2 |

COCOC(=O)COC

| ion formed | atom | proton affinity (kcal/mol) |
| --- | --- | --- |
| COCOC(=[OH+])COC | O | 207.0 |
| COCOC(=O)C[OH+]C | O | 200.0 |
| COCC(=O)OC[OH+]C | O | 195.2 |
| COC[OH+]C(=O)COC | O | 186.7 |

CC(C)(C)c1ccccc1S(C)(=O)=O

| ion formed | atom | proton affinity (kcal/mol) |
| --- | --- | --- |
| CC(C)(C)c1ccccc1S(C)(=O)=[OH+] | O | 200.5 |

COC1NCCCC1F

| ion formed | atom | proton affinity (kcal/mol) |
| --- | --- | --- |
| COC1[NH2+]CCCC1F | N | 223.6 |

CCc1cc(Br)ccn1

| ion formed | atom | proton affinity (kcal/mol) |
| --- | --- | --- |
| CCc1cc(Br)cc[nH+]1 | N | 224.1 |

N#Cc1ccc(C2C(=O)NC(=O)C2C2CC2)cc1

| ion formed | atom | proton affinity (kcal/mol) |
| --- | --- | --- |
| N#Cc1ccc(C2C(=O)NC(=[OH+])C2C2CC2)cc1 | O | 199.0 |
| N#Cc1ccc(C2C(=[OH+])NC(=O)C2C2CC2)cc1 | O | 198.1 |
| [NH+]#Cc1ccc(C2C(=O)NC(=O)C2C2CC2)cc1 | N | 194.6 |

CC(C)C1CC(C#N)CCC1=O

| ion formed | atom | proton affinity (kcal/mol) |
| --- | --- | --- |
| CC(C)C1CC(C#N)CCC1=[OH+] | O | 196.2 |
| CC(C)C1CC(C#[NH+])CCC1=O | N | 189.5 |

CC(=O)C=CC(N)=O

| ion formed | atom | proton affinity (kcal/mol) |
| --- | --- | --- |
| CC(=O)C=CC(N)=[OH+] | O | 218.5 |